Dissociation curves, calculated (gas phase, molecules kept rigid in the shapes that they have in contact, zero with the same shapes far apart, ±0.4 kJ/mol)

COCP and Oc1ccccc1, O···H

{"distance_angstrom": 1.42, "interaction_energy_kj_per_mol": -12.7}
{"distance_angstrom": 1.62, "interaction_energy_kj_per_mol": -33.2}
{"distance_angstrom": 1.82, "interaction_energy_kj_per_mol": -37.6}
{"distance_angstrom": 2.02, "interaction_energy_kj_per_mol": -35.3}
{"distance_angstrom": 2.22, "interaction_energy_kj_per_mol": -30.8}
{"distance_angstrom": 2.52, "interaction_energy_kj_per_mol": -23.7}
{"distance_angstrom": 2.82, "interaction_energy_kj_per_mol": -17.7}
{"distance_angstrom": 3.32, "interaction_energy_kj_per_mol": -10.8}
{"distance_angstrom": 3.82, "interaction_energy_kj_per_mol": -6.8}
{"distance_angstrom": 4.82, "interaction_energy_kj_per_mol": -2.9}
{"distance_angstrom": 5.82, "interaction_energy_kj_per_mol": -1.4}
{"distance_angstrom": 7.82, "interaction_energy_kj_per_mol": -0.5}

C[SiH2]CC(=O)O and FC(F)F, O···C

{"distance_angstrom": 2.73, "interaction_energy_kj_per_mol": -7.4}
{"distance_angstrom": 2.93, "interaction_energy_kj_per_mol": -21.9}
{"distance_angstrom": 3.13, "interaction_energy_kj_per_mol": -25.0}
{"distance_angstrom": 3.33, "interaction_energy_kj_per_mol": -23.4}
{"distance_angstrom": 3.53, "interaction_energy_kj_per_mol": -20.2}
{"distance_angstrom": 3.83, "interaction_energy_kj_per_mol": -15.2}
{"distance_angstrom": 4.13, "interaction_energy_kj_per_mol": -11.1}
{"distance_angstrom": 4.63, "interaction_energy_kj_per_mol": -6.7}
{"distance_angstrom": 5.13, "interaction_energy_kj_per_mol": -4.1}
{"distance_angstrom": 6.13, "interaction_energy_kj_per_mol": -1.8}
{"distance_angstrom": 7.13, "interaction_energy_kj_per_mol": -0.9}
{"distance_angstrom": 9.13, "interaction_energy_kj_per_mol": -0.3}

COC and CP, O···P

{"distance_angstrom": 2.81, "interaction_energy_kj_per_mol": -7.5}
{"distance_angstrom": 3.01, "interaction_energy_kj_per_mol": -12.9}
{"distance_angstrom": 3.21, "interaction_energy_kj_per_mol": -14.2}
{"distance_angstrom": 3.41, "interaction_energy_kj_per_mol": -13.5}
{"distance_angstrom": 3.61, "interaction_energy_kj_per_mol": -11.9}
{"distance_angstrom": 3.91, "interaction_energy_kj_per_mol": -9.2}
{"distance_angstrom": 4.21, "interaction_energy_kj_per_mol": -6.9}
{"distance_angstrom": 4.71, "interaction_energy_kj_per_mol": -4.2}
{"distance_angstrom": 5.21, "interaction_energy_kj_per_mol": -2.6}
{"distance_angstrom": 6.21, "interaction_energy_kj_per_mol": -1.1}
{"distance_angstrom": 7.21, "interaction_energy_kj_per_mol": -0.6}
{"distance_angstrom": 9.21, "interaction_energy_kj_per_mol": -0.2}

NCCCN=O and Cl, N···H

{"distance_angstrom": 1.26, "interaction_energy_kj_per_mol": -16.5}
{"distance_angstrom": 1.46, "interaction_energy_kj_per_mol": -44.0}
{"distance_angstrom": 1.66, "interaction_energy_kj_per_mol": -49.6}
{"distance_angstrom": 1.86, "interaction_energy_kj_per_mol": -46.5}
{"distance_angstrom": 2.06, "interaction_energy_kj_per_mol": -40.2}
{"distance_angstrom": 2.36, "interaction_energy_kj_per_mol": -30.1}
{"distance_angstrom": 2.66, "interaction_energy_kj_per_mol": -21.7}
{"distance_angstrom": 3.16, "interaction_energy_kj_per_mol": -12.3}
{"distance_angstrom": 3.66, "interaction_energy_kj_per_mol": -7.1}
{"distance_angstrom": 4.66, "interaction_energy_kj_per_mol": -2.7}
{"distance_angstrom": 5.66, "interaction_energy_kj_per_mol": -1.1}
{"distance_angstrom": 7.66, "interaction_energy_kj_per_mol": -0.2}